Conformers, computed (isolated molecules, atoms numbered as in the SMILES, hydrogens last, ±0.4 kJ/mol):

C=C(/C=C\CC(=O)O)C(C)=O:

conformer,shape,energy above the lowest (kJ/mol)
1,C1-C2-C3-C4 -43°; C3-C4-C5-C6 105°; C4-C5-C6-O7 -97°; C5-C6-O8-H18 -177°; C1-C2-C9-C10 5°,0.00
2,C1-C2-C3-C4 40°; C3-C4-C5-C6 147°; C4-C5-C6-O7 9°; C5-C6-O8-H18 -179°; C1-C2-C9-C10 -5°,4.48
3,C1-C2-C3-C4 124°; C3-C4-C5-C6 124°; C4-C5-C6-O7 113°; C5-C6-O8-H18 -3°; C1-C2-C9-C10 0°; hydrogen bond O8-H···O11 1.81 Å,4.67
4,C1-C2-C3-C4 -51°; C3-C4-C5-C6 102°; C4-C5-C6-O7 -26°; C5-C6-O8-H18 177°; C1-C2-C9-C10 -171°,8.04
5,C1-C2-C3-C4 71°; C3-C4-C5-C6 106°; C4-C5-C6-O7 -21°; C5-C6-O8-H18 177°; C1-C2-C9-C10 -173°,10.06

C=C(/C=C/CC(=O)O)CC(=O)O:

conformer,shape,energy above the lowest (kJ/mol)
1,C1-C2-C3-C4 178°; C3-C4-C5-C6 129°; C4-C5-C6-O7 11°; C5-C6-O8-H19 -179°; C1-C2-C9-C10 110°,0.00
2,C1-C2-C3-C4 178°; C3-C4-C5-C6 -129°; C4-C5-C6-O7 -14°; C5-C6-O8-H19 178°; C1-C2-C9-C10 113°,0.26
3,C1-C2-C3-C4 179°; C3-C4-C5-C6 118°; C4-C5-C6-O7 -124°; C5-C6-O8-H19 -180°; C1-C2-C9-C10 110°,2.04
4,C1-C2-C3-C4 -179°; C3-C4-C5-C6 127°; C4-C5-C6-O7 13°; C5-C6-O8-H19 -178°; C1-C2-C9-C10 -5°,3.08
5,C1-C2-C3-C4 180°; C3-C4-C5-C6 -131°; C4-C5-C6-O7 -14°; C5-C6-O8-H19 178°; C1-C2-C9-C10 -5°,3.33